Bond strengths (calculated, isolated molecules, 298.15 K, machine-learned potential, ±0.5 kcal/mol)

CN(CBr)C(=O)CB(O)O

| bond | radicals formed | bond dissociation enthalpy (kcal/mol) |
| --- | --- | --- |
| C-N | [CH3] + O=C(CB(O)O)[N]CBr | 93.1 |
| C-N | C[N]C(=O)CB(O)O + [CH2]Br | 92.5 |
| C-Br | [CH2]N(C)C(=O)CB(O)O + [Br] | 64.2 |
| C-N | C[N]CBr + O=[C]CB(O)O | 94.9 |
| C-C | CN([C]=O)CBr + [CH2]B(O)O | 89.0 |
| C-B | [CH2]C(=O)N(C)CBr + O[B]O | 106.4 |
| B-O | CN(CBr)C(=O)C[B]O + [OH] | 151.0 |
| C-H | [CH2]N(CBr)C(=O)CB(O)O + [H] | 95.4 |
| C-H | CN([CH]Br)C(=O)CB(O)O + [H] | 96.8 |
| C-H | CN(CBr)C(=O)[CH]B(O)O + [H] | 94.6 |
| O-H | CN(CBr)C(=O)CB([O])O + [H] | 117.1 |

O=C(OCC(F)(F)F)C(O)[N+](=O)[O-]

| bond | radicals formed | bond dissociation enthalpy (kcal/mol) |
| --- | --- | --- |
| C-O | O=[C]C(O)[N+](=O)[O-] + [O]CC(F)(F)F | 100.0 |
| C-O | [O]C(=O)C(O)[N+](=O)[O-] + [CH2]C(F)(F)F | 90.8 |
| C-C | [CH2]OC(=O)C(O)[N+](=O)[O-] + F[C](F)F | 95.4 |
| C-F | O=C(OC[C](F)F)C(O)[N+](=O)[O-] + [F] | 126.1 |
| C-C | O=[C]OCC(F)(F)F + O=[N+]([O-])[CH]O | 75.9 |
| C-O | O=C([CH][N+](=O)[O-])OCC(F)(F)F + [OH] | 96.3 |
| C-H | O=C(O[CH]C(F)(F)F)C(O)[N+](=O)[O-] + [H] | 101.6 |
| C-H | O=C(OCC(F)(F)F)[C](O)[N+](=O)[O-] + [H] | 89.1 |
| O-H | [O]C(C(=O)OCC(F)(F)F)[N+](=O)[O-] + [H] | 111.7 |
| C-N | O=C([CH]O)OCC(F)(F)F + O=[N+][O-] | 41.6 |

CCCC(=O)CO

| bond | radicals formed | bond dissociation enthalpy (kcal/mol) |
| --- | --- | --- |
| C-C | [CH3] + [CH2]CC(=O)CO | 89.8 |
| C-C | [CH2]C + [CH2]C(=O)CO | 83.5 |
| C-C | [CH2]CC + O=[C]CO | 86.9 |
| C-C | CCC[C]=O + [CH2]O | 82.5 |
| C-O | [CH2]C(=O)CCC + [OH] | 90.4 |
| C-H | [CH2]CCC(=O)CO + [H] | 101.8 |
| C-H | C[CH]CC(=O)CO + [H] | 98.7 |
| C-H | CC[CH]C(=O)CO + [H] | 91.8 |
| C-H | CCCC(=O)[CH]O + [H] | 81.0 |
| O-H | CCCC(=O)C[O] + [H] | 107.7 |